**Computed conformers (gas phase, atoms numbered as in the SMILES, hydrogens last, ±0.4 kJ/mol)**

**CN1[C@H]2[C@H](C#N)[C@H]2C[C@H]1C(N)=O**

{"conformer": "1", "shape": "C8-C9-C10-N11 142°; C9-C10-N11-H22 -10°", "energy_above_the_lowest_kj_per_mol": 0.0}
{"conformer": "2", "shape": "C8-C9-C10-N11 97°; C9-C10-N11-H22 -178°", "energy_above_the_lowest_kj_per_mol": 7.6}
{"conformer": "3", "shape": "C8-C9-C10-N11 -122°; C9-C10-N11-H22 1°", "energy_above_the_lowest_kj_per_mol": 8.7}

**CN1[C@H]2[C@H](C#N)[C@H]2C[C@@H]1C(N)=O**

{"conformer": "1", "shape": "C8-C9-C10-N11 -96°; C9-C10-N11-H22 -4°", "energy_above_the_lowest_kj_per_mol": 0.0}
{"conformer": "2", "shape": "C8-C9-C10-N11 52°; C9-C10-N11-H22 -176°", "energy_above_the_lowest_kj_per_mol": 21.8}
{"conformer": "3", "shape": "C8-C9-C10-N11 174°; C9-C10-N11-H22 173°", "energy_above_the_lowest_kj_per_mol": 29.1}

**CN1[C@H]2[C@@H](C#N)[C@H]2C[C@H]1C(N)=O**

{"conformer": "1", "shape": "C8-C9-C10-N11 90°; C9-C10-N11-H22 -169°", "energy_above_the_lowest_kj_per_mol": 0.0}
{"conformer": "2", "shape": "C8-C9-C10-N11 52°; C9-C10-N11-H22 6°; hydrogen bond N11-H···N6 2.12 Å", "energy_above_the_lowest_kj_per_mol": 25.8}